Effects of one substituent, calculated (isolated molecules, 298.15 K, from a machine-learned potential, ±0.6 kcal/mol)

Bond dissociation enthalpy:

| substituent | molecule | product | bond dissociation enthalpy (kcal/mol) |
| --- | --- | --- | --- |
| H | CC(=O)Nc1cccc2ccccc12 | CC(=O)Nc1[c]ccc2ccccc12 + [H] | 112.9 |
| methyl | CC(=O)Nc1cccc2ccc(C)cc12 | CC(=O)Nc1[c]ccc2ccc(C)cc12 + [H] | 112.9 |
| isopropyl | CC(=O)Nc1cccc2ccc(C(C)C)cc12 | CC(=O)Nc1[c]ccc2ccc(C(C)C)cc12 + [H] | 112.9 |
| aminomethyl | CC(=O)Nc1cccc2ccc(CN)cc12 | CC(=O)Nc1[c]ccc2ccc(CN)cc12 + [H] | 112.9 |
| bromo | CC(=O)Nc1cccc2ccc(Br)cc12 | CC(=O)Nc1[c]ccc2ccc(Br)cc12 + [H] | 112.9 |
| ethynyl | C#Cc1ccc2cccc(NC(C)=O)c2c1 | C#Cc1ccc2cc[c]c(NC(C)=O)c2c1 + [H] | 112.9 |
| acetamido | CC(=O)Nc1ccc2cccc(NC(C)=O)c2c1 | CC(=O)Nc1ccc2cc[c]c(NC(C)=O)c2c1 + [H] | 113.0 |
| mercapto | CC(=O)Nc1cccc2ccc(S)cc12 | CC(=O)Nc1[c]ccc2ccc(S)cc12 + [H] | 113.0 |
| amino | CC(=O)Nc1cccc2ccc(N)cc12 | CC(=O)Nc1[c]ccc2ccc(N)cc12 + [H] | 113.0 |
| formyl | CC(=O)Nc1cccc2ccc(C=O)cc12 | CC(=O)Nc1[c]ccc2ccc(C=O)cc12 + [H] | 113.0 |
| hydroxy | CC(=O)Nc1cccc2ccc(O)cc12 | CC(=O)Nc1[c]ccc2ccc(O)cc12 + [H] | 113.2 |
| methylthio | CSc1ccc2cccc(NC(C)=O)c2c1 | CSc1ccc2cc[c]c(NC(C)=O)c2c1 + [H] | 114.1 |

| substituent | molecule | product | bond dissociation enthalpy (kcal/mol) |
| --- | --- | --- | --- |
| bromo | CCC#CCBr | C[CH]C#CCBr + [H] | 87.8 |
| mercapto | CCC#CCS | C[CH]C#CCS + [H] | 88.0 |
| methyl | CCC#CCC | C[CH]C#CCC + [H] | 88.3 |
| dimethylamino | CCC#CCN(C)C | C[CH]C#CCN(C)C + [H] | 88.3 |
| carbamoyl | CCC#CCC(N)=O | C[CH]C#CCC(N)=O + [H] | 88.5 |
| fluoro | CCC#CCF | C[CH]C#CCF + [H] | 88.5 |
| methoxycarbonyl | CCC#CCC(=O)OC | C[CH]C#CCC(=O)OC + [H] | 88.5 |
| carboxy | CCC#CCC(=O)O | C[CH]C#CCC(=O)O + [H] | 88.6 |
| nitro | CCC#CC[N+](=O)[O-] | C[CH]C#CC[N+](=O)[O-] + [H] | 88.7 |
| acetamido | CCC#CCNC(C)=O | C[CH]C#CCNC(C)=O + [H] | 88.7 |
| trifluoromethyl | CCC#CCC(F)(F)F | C[CH]C#CCC(F)(F)F + [H] | 88.8 |
| cyano | CCC#CCC#N | C[CH]C#CCC#N + [H] | 89.0 |

Proton affinity:

| substituent | molecule | product | proton affinity (kcal/mol) |
| --- | --- | --- | --- |
| dihydroxyboryl | COP(OC)OCB(O)O | COP(OCB(O)O)[OH+]C | 193.9 |
| chloro | COP(OC)OCCl | COP(OCCl)[OH+]C | 197.0 |
| silyl | COP(OC)OC[SiH3] | COP(OC[SiH3])[OH+]C | 198.0 |
| cyclopropyl | COP(OC)OCC1CC1 | COP(OCC1CC1)[OH+]C | 199.7 |
| difluoromethyl | COP(OC)OCC(F)F | COP(OCC(F)F)[OH+]C | 199.9 |
| 4-(trifluoromethyl)phenyl | COP(OC)OCc1ccc(C(F)(F)F)cc1 | COP(OCc1ccc(C(F)(F)F)cc1)[OH+]C | 201.8 |
| hydroxy | COP(OC)OCO | COP(OCO)[OH+]C | 202.5 |
| cyanomethyl | COP(OC)OCCC#N | COP(OCCC#N)[OH+]C | 204.1 |
| 4-methoxyphenyl | COc1ccc(COP(OC)OC)cc1 | COc1ccc(COP(OC)[OH+]C)cc1 | 209.4 |
| hydroxymethyl | COP(OC)OCCO | COP(OCCO)[OH+]C | 210.1 |
| 2-hydroxyethyl | COP(OC)OCCCO | COP(OCCCO)[OH+]C | 213.7 |
| methoxymethyl | COCCOP(OC)OC | COCCOP(OC)[OH+]C | 214.9 |